Computed effects of one substituent (gas phase, 298.15 K, ±2 kJ/mol)

Bond dissociation enthalpy

{"substituent": "bromo", "molecule": "COC(=O)c1cscc1Br", "product": "COC(=O)c1[c]scc1Br + [H]", "bond_dissociation_enthalpy_kj_per_mol": 495.9}
{"substituent": "formyl", "molecule": "COC(=O)c1cscc1C=O", "product": "COC(=O)c1[c]scc1C=O + [H]", "bond_dissociation_enthalpy_kj_per_mol": 496.7}
{"substituent": "carbamoyl", "molecule": "COC(=O)c1cscc1C(N)=O", "product": "COC(=O)c1[c]scc1C(N)=O + [H]", "bond_dissociation_enthalpy_kj_per_mol": 493.2}
{"substituent": "fluoro", "molecule": "COC(=O)c1cscc1F", "product": "COC(=O)c1[c]scc1F + [H]", "bond_dissociation_enthalpy_kj_per_mol": 499.2}
{"substituent": "carboxy", "molecule": "COC(=O)c1cscc1C(=O)O", "product": "COC(=O)c1[c]scc1C(=O)O + [H]", "bond_dissociation_enthalpy_kj_per_mol": 495.5}
{"substituent": "tert-butyl", "molecule": "COC(=O)c1cscc1C(C)(C)C", "product": "COC(=O)c1[c]scc1C(C)(C)C + [H]", "bond_dissociation_enthalpy_kj_per_mol": 493.1}
{"substituent": "amino", "molecule": "COC(=O)c1cscc1N", "product": "COC(=O)c1[c]scc1N + [H]", "bond_dissociation_enthalpy_kj_per_mol": 496.4}
{"substituent": "ethynyl", "molecule": "C#Cc1cscc1C(=O)OC", "product": "C#Cc1cs[c]c1C(=O)OC + [H]", "bond_dissociation_enthalpy_kj_per_mol": 497.5}

{"substituent": "trifluoromethyl", "molecule": "FC(F)(F)c1ccnc(S)c1", "product": "FC(F)(F)c1[c]cnc(S)c1 + [H]", "bond_dissociation_enthalpy_kj_per_mol": 483.7}
{"substituent": "aminomethyl", "molecule": "NCc1ccnc(S)c1", "product": "NCc1[c]cnc(S)c1 + [H]", "bond_dissociation_enthalpy_kj_per_mol": 476.7}
{"substituent": "fluoro", "molecule": "Fc1ccnc(S)c1", "product": "Fc1[c]cnc(S)c1 + [H]", "bond_dissociation_enthalpy_kj_per_mol": 488.2}
{"substituent": "nitro", "molecule": "O=[N+]([O-])c1ccnc(S)c1", "product": "O=[N+]([O-])c1[c]cnc(S)c1 + [H]", "bond_dissociation_enthalpy_kj_per_mol": 490.3}
{"substituent": "ethyl", "molecule": "CCc1ccnc(S)c1", "product": "CCc1[c]cnc(S)c1 + [H]", "bond_dissociation_enthalpy_kj_per_mol": 476.9}
{"substituent": "formyl", "molecule": "O=Cc1ccnc(S)c1", "product": "O=Cc1[c]cnc(S)c1 + [H]", "bond_dissociation_enthalpy_kj_per_mol": 480.9}
{"substituent": "chloro", "molecule": "Sc1cc(Cl)ccn1", "product": "Sc1cc(Cl)[c]cn1 + [H]", "bond_dissociation_enthalpy_kj_per_mol": 485.1}
{"substituent": "tert-butyl", "molecule": "CC(C)(C)c1ccnc(S)c1", "product": "CC(C)(C)c1[c]cnc(S)c1 + [H]", "bond_dissociation_enthalpy_kj_per_mol": 472.6}

Proton affinity

{"substituent": "carbamoyl", "molecule": "NC(=O)c1ccc(C2CC2)nn1", "product": "NC(=O)c1ccc(C2CC2)n[nH+]1", "proton_affinity_kj_per_mol": 922.5}
{"substituent": "hydroxymethyl", "molecule": "OCc1ccc(C2CC2)nn1", "product": "OCc1ccc(C2CC2)n[nH+]1", "proton_affinity_kj_per_mol": 961.8}
{"substituent": "trifluoromethyl", "molecule": "FC(F)(F)c1ccc(C2CC2)nn1", "product": "FC(F)(F)c1ccc(C2CC2)n[nH+]1", "proton_affinity_kj_per_mol": 896.3}
{"substituent": "cyano", "molecule": "N#Cc1ccc(C2CC2)nn1", "product": "N#Cc1ccc(C2CC2)n[nH+]1", "proton_affinity_kj_per_mol": 883.7}
{"substituent": "acetamido", "molecule": "CC(=O)Nc1ccc(C2CC2)nn1", "product": "CC(=O)Nc1ccc(C2CC2)n[nH+]1", "proton_affinity_kj_per_mol": 967.0}
{"substituent": "benzyl", "molecule": "c1ccc(Cc2ccc(C3CC3)nn2)cc1", "product": "c1ccc(Cc2ccc(C3CC3)n[nH+]2)cc1", "proton_affinity_kj_per_mol": 979.0}
{"substituent": "acetyl", "molecule": "CC(=O)c1ccc(C2CC2)nn1", "product": "CC(=O)c1ccc(C2CC2)n[nH+]1", "proton_affinity_kj_per_mol": 928.0}
{"substituent": "isopropyl", "molecule": "CC(C)c1ccc(C2CC2)nn1", "product": "CC(C)c1ccc(C2CC2)n[nH+]1", "proton_affinity_kj_per_mol": 969.5}